Conformers, computed (isolated molecules, atoms numbered as in the SMILES, hydrogens last, ±0.4 kJ/mol)

CC(C)(C)C[C@@](N)(O)[C@H]1CO1

| conformer | shape | energy above the lowest (kJ/mol) |
| --- | --- | --- |
| 1 | C1-C2-C5-C6 -74°; C2-C5-C6-N7 172°; C5-C6-N7-H23 53°; C5-C6-O8-H25 79°; C5-C6-C9-C10 -160° | 0.00 |
| 2 | C1-C2-C5-C6 78°; C2-C5-C6-N7 -51°; C5-C6-N7-H23 -171°; C5-C6-O8-H25 173°; C5-C6-C9-C10 97° | 6.14 |
| 3 | C1-C2-C5-C6 78°; C2-C5-C6-N7 72°; C5-C6-N7-H23 53°; C5-C6-O8-H25 69°; C5-C6-C9-C10 -143° | 6.35 |
| 4 | C1-C2-C5-C6 -76°; C2-C5-C6-N7 169°; C5-C6-N7-H23 62°; C5-C6-O8-H25 -180°; C5-C6-C9-C10 88° | 6.50 |
| 5 | C1-C2-C5-C6 -53°; C2-C5-C6-N7 75°; C5-C6-N7-H23 -46°; C5-C6-O8-H25 -86°; C5-C6-C9-C10 98° | 14.02 |

C[C@@]12COC[C@@H]1C[C@@H](OCc1nnnn1CO)[C@@H](F)CN2

| conformer | shape | energy above the lowest (kJ/mol) |
| --- | --- | --- |
| 1 | C7-C8-O9-C10 -79°; C8-O9-C10-C11 -68°; O9-C10-C11-N12 126°; N14-N15-C16-O17 97°; N15-C16-O17-H37 -71° | 0.00 |
| 2 | C7-C8-O9-C10 -137°; C8-O9-C10-C11 76°; O9-C10-C11-N12 -128°; N14-N15-C16-O17 70°; N15-C16-O17-H37 -69° | 2.81 |
| 3 | C7-C8-O9-C10 -77°; C8-O9-C10-C11 -174°; O9-C10-C11-N12 153°; N14-N15-C16-O17 130°; N15-C16-O17-H37 83°; hydrogen bond O17-H···O9 2.05 Å | 10.08 |
| 4 | C7-C8-O9-C10 -141°; C8-O9-C10-C11 70°; O9-C10-C11-N12 6°; N14-N15-C16-O17 101°; N15-C16-O17-H37 -70° | 12.46 |
| 5 | C7-C8-O9-C10 -65°; C8-O9-C10-C11 96°; O9-C10-C11-N12 -146°; N14-N15-C16-O17 -138°; N15-C16-O17-H37 -81°; hydrogen bond O17-H···O9 2.00 Å | 16.21 |

C[C@@]12COC[C@@H]1C[C@@H](OCc1nnnn1CO)[C@H](F)CN2

| conformer | shape | energy above the lowest (kJ/mol) |
| --- | --- | --- |
| 1 | C7-C8-O9-C10 -136°; C8-O9-C10-C11 77°; O9-C10-C11-N12 -133°; N14-N15-C16-O17 -149°; N15-C16-O17-H37 -77°; hydrogen bond O17-H···O9 2.00 Å | 0.00 |
| 2 | C7-C8-O9-C10 -72°; C8-O9-C10-C11 -179°; O9-C10-C11-N12 -129°; N14-N15-C16-O17 -103°; N15-C16-O17-H37 71° | 0.05 |
| 3 | C7-C8-O9-C10 -85°; C8-O9-C10-C11 -65°; O9-C10-C11-N12 126°; N14-N15-C16-O17 95°; N15-C16-O17-H37 -70° | 4.95 |
| 4 | C7-C8-O9-C10 -86°; C8-O9-C10-C11 -176°; O9-C10-C11-N12 -133°; N14-N15-C16-O17 96°; N15-C16-O17-H37 71°; hydrogen bond O17-H···O9 2.09 Å | 7.89 |
| 5 | C7-C8-O9-C10 -85°; C8-O9-C10-C11 -77°; O9-C10-C11-N12 -1°; N14-N15-C16-O17 97°; N15-C16-O17-H37 -71° | 10.19 |

C[C@@]12COC[C@@H]1C[C@H](OCc1nnnn1CO)[C@@H](F)CN2

| conformer | shape | energy above the lowest (kJ/mol) |
| --- | --- | --- |
| 1 | C7-C8-O9-C10 138°; C8-O9-C10-C11 -73°; O9-C10-C11-N12 115°; N14-N15-C16-O17 95°; N15-C16-O17-H37 -70° | 0.00 |
| 2 | C7-C8-O9-C10 -62°; C8-O9-C10-C11 -94°; O9-C10-C11-N12 128°; N14-N15-C16-O17 -81°; N15-C16-O17-H37 -56° | 1.23 |
| 3 | C7-C8-O9-C10 155°; C8-O9-C10-C11 -155°; O9-C10-C11-N12 -144°; N14-N15-C16-O17 -117°; N15-C16-O17-H37 73° | 3.30 |
| 4 | C7-C8-O9-C10 159°; C8-O9-C10-C11 -53°; O9-C10-C11-N12 -51°; N14-N15-C16-O17 -99°; N15-C16-O17-H37 70° | 5.82 |
| 5 | C7-C8-O9-C10 151°; C8-O9-C10-C11 -159°; O9-C10-C11-N12 -144°; N14-N15-C16-O17 -116°; N15-C16-O17-H37 73° | 6.34 |

C[C@@]12COC[C@@H]1C[C@H](OCc1nnnn1CO)[C@H](F)CN2

| conformer | shape | energy above the lowest (kJ/mol) |
| --- | --- | --- |
| 1 | C7-C8-O9-C10 -46°; C8-O9-C10-C11 99°; O9-C10-C11-N12 -127°; N14-N15-C16-O17 103°; N15-C16-O17-H37 65°; hydrogen bond O17-H···O9 1.94 Å | 0.00 |
| 2 | C7-C8-O9-C10 162°; C8-O9-C10-C11 -168°; O9-C10-C11-N12 -126°; N14-N15-C16-O17 98°; N15-C16-O17-H37 63°; hydrogen bond O17-H···O9 2.01 Å | 0.01 |
| 3 | C7-C8-O9-C10 -59°; C8-O9-C10-C11 162°; O9-C10-C11-N12 136°; N14-N15-C16-O17 107°; N15-C16-O17-H37 -70° | 3.59 |
| 4 | C7-C8-O9-C10 86°; C8-O9-C10-C11 -179°; O9-C10-C11-N12 147°; N14-N15-C16-O17 105°; N15-C16-O17-H37 -72° | 3.91 |
| 5 | C7-C8-O9-C10 66°; C8-O9-C10-C11 174°; O9-C10-C11-N12 125°; N14-N15-C16-O17 -97°; N15-C16-O17-H37 -78°; hydrogen bond O17-H···O9 2.23 Å | 5.91 |

N[C@@H](C(=O)OC[N+](=O)[O-])[N+](=O)[O-]

| conformer | shape | energy above the lowest (kJ/mol) |
| --- | --- | --- |
| 1 | H13-N1-C2-C3 -49°; N1-C2-C3-O4 46°; C2-C3-O5-C6 179°; C3-O5-C6-N7 -80°; O5-C6-N7-O8 -175° | 0.00 |
| 2 | H13-N1-C2-C3 -177°; N1-C2-C3-O4 54°; C2-C3-O5-C6 178°; C3-O5-C6-N7 79°; O5-C6-N7-O8 -2° | 5.03 |
| 3 | H13-N1-C2-C3 -8°; N1-C2-C3-O4 -3°; C2-C3-O5-C6 177°; C3-O5-C6-N7 -79°; O5-C6-N7-O8 3° | 8.67 |
| 4 | H13-N1-C2-C3 177°; N1-C2-C3-O4 -165°; C2-C3-O5-C6 180°; C3-O5-C6-N7 79°; O5-C6-N7-O8 -4° | 11.58 |
| 5 | H13-N1-C2-C3 101°; N1-C2-C3-O4 -1°; C2-C3-O5-C6 -177°; C3-O5-C6-N7 79°; O5-C6-N7-O8 -5° | 16.04 |